A relaxed molecule: calculated positions (Å); atoms in the order of the SMILES, hydrogens last

N1: at (-0.131, -1.559, -1.642)
C2: at (0.995, -0.688, -1.299)
B3: at (0.751, 0.286, -0.111)
C4: at (-0.634, 0.317, 0.621)
C5: at (-0.777, 1.337, 1.705)
F6: at (-0.601, 2.583, 1.242)
F7: at (-1.988, 1.307, 2.281)
F8: at (0.121, 1.152, 2.684)
H9: at (-0.336, -2.192, -0.881)
H10: at (0.090, -2.136, -2.441)
H11: at (1.196, -0.029, -2.154)
H12: at (1.949, -1.213, -1.139)
H13: at (1.633, 1.020, 0.208)
H14: at (-1.417, 0.479, -0.125)
H15: at (-0.853, -0.664, 1.051)

SMILES: NCBCC(F)(F)F